Distorted molecules: calculated forces (kJ/mol/Å, ±0.9) and positions (Å); atoms in the order of the SMILES, hydrogens last

**O=C(CCc1ccccc1)O/N=C\C1CCC1**

Energy above the relaxed shape: 135.6 kJ/mol

34
forces, positions
O -0.4 2.0 0.7 -2.629 2.425 0.021
C -3.8 0.0 -1.0 -1.836 1.945 0.779
C 0.1 -0.4 -3.5 -2.182 1.092 1.974
C -10.2 4.0 -35.0 -2.801 -0.230 1.501
C 154.4 -75.5 433.8 -1.858 -1.026 0.638
C 30.3 -13.9 92.6 -0.800 -1.736 1.210
C 2.8 -1.7 1.9 0.089 -2.453 0.417
C 69.9 -54.6 -36.2 -0.068 -2.469 -0.967
C 360.4 -277.4 -154.4 -1.114 -1.760 -1.547
C -856.7 587.2 -462.1 -1.837 -1.151 -0.657
O 4.0 -0.5 -0.6 -0.489 2.016 0.649
N -1.2 0.2 1.5 -0.075 2.860 -0.434
C -0.2 -1.3 1.0 0.883 2.282 -1.048
C 0.3 -0.4 -1.9 1.440 0.931 -0.779
C 0.1 0.0 2.9 2.519 0.367 -1.727
C -0.9 1.0 0.2 3.213 -0.251 -0.493
C 0.6 -1.6 -3.0 2.447 0.759 0.390
H 0.7 -2.5 -0.8 -2.906 1.643 2.575
H 1.5 -0.5 1.3 -1.291 0.909 2.570
H 0.8 0.0 -4.0 -3.710 -0.009 0.942
H 5.3 -3.9 -4.7 -3.085 -0.813 2.377
H 10.6 -6.8 5.7 -0.678 -1.735 2.286
H -1.1 0.2 -0.7 0.898 -3.002 0.877
H 10.8 -7.2 4.9 0.617 -3.031 -1.585
H -26.7 21.8 20.9 -1.243 -1.766 -2.620
H 247.0 -170.6 140.8 -2.807 -0.482 -1.204
H 0.7 0.6 -1.3 1.302 2.892 -1.842
H 1.2 1.0 0.5 0.625 0.219 -0.654
H -0.3 -0.7 -0.4 2.191 -0.299 -2.522
H 0.0 0.5 -0.1 3.121 1.169 -2.156
H 0.3 0.5 0.0 2.862 -1.267 -0.316
H -0.4 -0.4 0.0 4.299 -0.232 -0.460
H 0.4 1.0 0.1 3.024 1.669 0.550
H -0.3 -0.5 1.3 2.038 0.419 1.337

**NC[C@H]1C=C1CCO**

Energy above the relaxed shape: 835.4 kJ/mol

19
forces, positions
N -1796.8 2877.8 -843.7 1.482 -1.201 0.699
C 202.9 514.4 -55.9 0.781 -0.533 1.697
C 280.9 29.5 -51.5 -0.018 0.837 1.228
C -569.1 -660.0 211.6 0.563 1.933 0.153
C 236.6 279.5 574.4 -0.357 1.043 -0.238
C 647.7 60.0 -1036.9 -1.423 0.698 -1.003
C -70.5 -464.9 26.1 -1.000 -0.526 -1.873
O -855.5 11.4 -767.4 -0.899 -1.687 -0.852
H 1878.4 -2812.8 503.0 1.885 -1.793 0.786
H -146.8 -152.1 185.1 1.996 -0.525 0.013
H -24.9 24.3 84.6 1.512 -0.184 2.417
H -241.3 -301.1 144.1 -0.051 -0.835 2.167
H -12.3 -26.9 -152.4 -0.465 1.256 2.180
H 476.7 369.3 -151.2 1.330 2.443 -0.090
H -686.2 -94.8 295.0 -2.286 0.543 -0.677
H -136.5 -2.9 154.5 -1.303 1.387 -1.939
H 241.0 109.0 187.4 -1.930 -0.903 -2.601
H -219.1 116.6 157.6 0.007 -0.625 -2.525
H 795.0 123.6 535.5 -0.236 -1.623 -0.343

**COC(=O)C(=O)CCC(=O)[Si](C)(C)C**

Energy above the relaxed shape: 174.0 kJ/mol

30
forces, positions
C 18.5 366.6 129.5 -2.523 1.179 4.159
O 28.3 106.7 -167.7 -1.490 1.514 3.248
C -512.6 -250.8 353.3 -1.916 1.769 1.972
O 236.4 60.2 62.3 -3.108 1.649 1.632
C 239.3 198.8 -494.0 -0.902 2.046 1.063
O 115.3 22.0 129.1 0.149 2.548 1.349
C 323.0 265.3 190.9 -1.191 1.953 -0.478
C 44.6 -215.7 -224.3 -0.044 1.251 -1.077
C -97.9 6.0 285.9 0.144 -0.180 -0.565
O 114.4 12.7 -206.2 -0.491 -0.451 0.500
Si -51.3 134.4 30.8 1.372 -1.512 -1.310
C -49.4 -232.9 -318.5 1.423 -2.886 -0.096
C -109.2 -184.1 -193.8 3.008 -0.613 -1.468
C 368.3 -20.7 -127.2 0.623 -1.937 -2.943
H -162.5 -227.0 -47.3 -2.864 0.270 3.857
H -10.6 -12.7 -33.0 -2.036 1.129 5.139
H 101.4 -172.8 -31.8 -3.302 2.040 4.218
H -20.1 -39.5 82.2 -1.226 2.952 -0.967
H -436.6 -242.7 -97.6 -2.047 1.495 -0.565
H 18.3 63.7 67.2 -0.206 1.063 -2.177
H 38.8 11.7 1.6 0.873 1.809 -0.970
H 70.8 73.2 265.4 1.839 -2.570 0.776
H 19.8 41.0 48.7 0.434 -3.359 -0.024
H -38.6 87.4 24.6 2.069 -3.729 -0.484
H 76.5 109.1 222.7 3.362 -0.253 -0.580
H 36.5 -13.8 -17.6 3.709 -1.364 -1.810
H 0.4 57.3 -30.7 2.957 0.141 -2.226
H -50.6 93.3 56.8 1.216 -2.753 -3.471
H -2.0 7.5 0.3 0.612 -1.082 -3.616
H -309.0 -104.9 38.1 -0.312 -2.307 -2.853

**NC(=O)[C@H]1N[C@H]1c1ccco1**

Energy above the relaxed shape: 685.4 kJ/mol

19
forces, positions
N 165.6 377.2 1038.1 -0.610 2.096 0.758
C -623.6 -325.2 -963.7 -1.433 1.471 0.141
O 46.0 -29.8 161.3 -2.653 1.318 0.268
C 954.5 -794.0 1423.5 -0.908 1.243 -1.255
N -187.6 146.2 -462.0 0.643 1.180 -1.287
C -235.0 454.0 32.2 0.051 -0.182 -1.485
C 364.1 248.4 36.0 0.249 -0.947 -0.300
C -802.6 -837.4 20.7 1.413 -0.756 0.535
C -833.0 190.0 -1079.8 1.360 -1.911 1.436
C 522.9 -86.5 625.7 0.175 -2.611 0.883
O -122.7 237.4 -424.1 -0.480 -2.003 0.030
H 222.5 88.4 -187.8 -1.069 2.114 1.766
H 122.6 -13.4 -18.9 0.337 2.191 0.533
H -712.8 460.3 -1370.0 -1.247 1.470 -1.998
H 132.7 -139.0 304.2 0.629 1.624 -2.346
H 19.2 -99.1 -3.1 -0.093 -0.433 -2.516
H 561.7 598.6 -3.9 2.101 -0.145 0.644
H 470.6 -279.3 761.4 1.758 -2.215 2.198
H -65.0 -197.0 110.2 -0.286 -3.478 1.174

**C=CC[C@H](CO)C[SiH3]**

Energy above the relaxed shape: 123.1 kJ/mol

22
forces, positions
C 605.4 406.0 738.1 1.810 2.360 0.388
C -181.0 -559.2 -286.4 1.709 1.165 0.088
C -25.9 -83.4 -38.0 0.762 0.853 -1.029
C 2.5 1.9 -9.3 -0.418 -0.058 -0.646
C 0.5 1.1 -3.1 -1.346 0.611 0.367
O 1.4 0.1 2.5 -0.822 0.653 1.683
C -1.6 1.9 1.9 0.047 -1.439 -0.170
Si -0.2 -1.4 -0.6 -1.304 -2.729 -0.042
H -225.3 -36.4 -253.4 2.651 2.567 1.352
H -175.8 244.4 -162.4 1.460 3.259 0.121
H 6.6 34.3 12.5 2.228 0.327 0.540
H 2.3 -4.2 2.2 0.372 1.790 -1.438
H -4.1 -2.6 -7.2 1.318 0.360 -1.831
H -3.1 -1.0 0.3 -1.011 -0.185 -1.559
H 0.3 -1.1 0.4 -1.596 1.619 0.017
H -1.7 -0.2 0.9 -2.278 0.053 0.443
H -2.2 -0.4 1.9 -0.036 1.206 1.666
H 1.1 -0.6 -2.2 0.803 -1.827 -0.859
H 0.8 -0.2 1.1 0.526 -1.353 0.807
H -0.3 0.7 -0.3 -0.712 -4.048 0.265
H -0.2 0.2 0.3 -2.285 -2.400 1.010
H 0.4 0.1 1.0 -2.023 -2.822 -1.333

**N#Cc1ccc(C[C@H](Br)B(O)O)cc1**

Energy above the relaxed shape: 319.5 kJ/mol

23
forces, positions
N 111.1 65.2 89.2 2.706 2.769 3.532
C -25.6 15.2 83.5 2.013 2.388 2.703
C -127.9 -297.3 -269.1 1.071 1.858 1.847
C 449.0 281.0 -44.1 1.520 1.302 0.612
C -57.1 -220.2 -341.8 0.789 0.908 -0.419
C 111.5 -204.2 -203.3 -0.600 0.677 -0.209
C 105.6 416.4 8.2 -1.458 -0.158 -1.220
C 526.0 89.3 721.3 -1.380 -1.578 -1.338
Br 59.2 4.2 -126.6 -2.172 -2.262 0.588
B 244.8 56.8 -80.3 0.072 -2.162 -1.473
O -20.2 -205.8 20.2 0.877 -1.582 -2.496
O -239.0 -1.9 281.0 0.737 -3.036 -0.671
C -138.6 70.5 451.7 -1.084 1.013 0.980
C 27.5 -49.8 -518.9 -0.249 1.550 2.124
H -130.4 -34.2 133.0 2.592 1.505 0.245
H -165.2 70.1 250.0 1.357 0.608 -1.443
H -107.4 -11.5 16.5 -2.437 0.252 -1.170
H 16.9 15.3 -97.8 -1.080 0.218 -2.153
H -575.7 -328.6 -496.0 -2.026 -1.964 -1.881
H -121.8 130.0 52.6 1.636 -2.209 -2.690
H 154.3 0.2 -282.9 0.190 -3.132 0.232
H 121.6 48.2 34.0 -2.170 0.761 1.132
H -218.6 91.2 319.6 -0.557 1.971 2.971